Torsional energies (calculated, gas phase, the rest relaxed at each angle, atoms numbered as in the SMILES, hydrogens last, machine-learned potential, ±0.1 kcal/mol):

Cl[C@@H]1N[C@@H]1[C@@H]1CO1

N3-C4-C5-C6 angle (degrees): relative energy (kcal/mol)
- -150: 0.8
- -120: 1.4
- -90: 3.0
- -60: 4.0
- -30: 4.3
- 0: 5.1
- 30: 2.8
- 60: 2.9
- 90: 4.3
- 120: 3.4
- 150: 0.8
- 180: 0.0

C#CC[C@@H]1C=C1N(C)C

C2-C3-C4-C5 angle (degrees): relative energy (kcal/mol)
- -150: 2.6
- -120: 2.0
- -90: 1.1
- -60: 1.8
- -30: 2.9
- 0: 2.2
- 30: 1.4
- 60: 2.2
- 90: 2.9
- 120: 1.4
- 150: 0.0
- 180: 1.2

O=COC(F)(F)F

C2-O3-C4-F5 angle (degrees): relative energy (kcal/mol)
- -150: 2.0
- -120: 4.1
- -90: 1.8
- -60: 0.0
- -30: 2.1
- 0: 4.1
- 30: 2.1
- 60: 0.0
- 90: 1.8
- 120: 4.1
- 150: 2.0
- 180: 0.0